Computed reaction enthalpies from bond strengths (isolated molecules, 298.15 K, bond dissociation enthalpies in kcal/mol, ±0.5 kcal/mol):

CCCNC(=O)C(N)S + hydrogen chloride, Cl → NC(S)Cl + CCCNC=O
Broken: C-C in CCCNC(=O)C(N)S 79.2, Cl-H in hydrogen chloride, Cl 103.0
Formed: C-Cl in NC(S)Cl 75.9, C-H in CCCNC=O 94.1
ΔH = 182.2 - 170.0 = 12.2 kcal/mol

CCCNC(=O)C(N)c1ccccc1 + hydrogen chloride, Cl → NC(C(=O)NCCCCl)c1ccccc1 + hydrogen, [H][H]
Broken: C-H in CCCNC(=O)C(N)c1ccccc1 101.2, Cl-H in hydrogen chloride, Cl 103.0
Formed: C-Cl in NC(C(=O)NCCCCl)c1ccccc1 85.6, H-H in hydrogen, [H][H] 104.1
ΔH = 204.2 - 189.7 = 14.5 kcal/mol

CCNC(=O)C(N)C#N + hydrogen peroxide, OO → N#CC(N)C(=O)NCO + methanol, CO
Broken: C-C in CCNC(=O)C(N)C#N 83.8, O-O in hydrogen peroxide, OO 50.1
Formed: C-O in N#CC(N)C(=O)NCO 92.3, C-O in methanol, CO 91.8
ΔH = 133.9 - 184.1 = -50.2 kcal/mol

CCNC(=O)C(N)C(=O)O + hydrogen, [H][H] → ethane, CC + NC(=O)C(N)C(=O)O
Broken: C-N in CCNC(=O)C(N)C(=O)O 99.7, H-H in hydrogen, [H][H] 104.1
Formed: C-H in ethane, CC 101.0, N-H in NC(=O)C(N)C(=O)O 115.2
ΔH = 203.8 - 216.2 = -12.4 kcal/mol

CCNC(=O)C(N)C(C)=O + water, O → CC(=O)C(N)C(=O)NCCO + hydrogen, [H][H]
Broken: C-H in CCNC(=O)C(N)C(C)=O 102.3, O-H in water, O 118.6
Formed: C-O in CC(=O)C(N)C(=O)NCCO 96.8, H-H in hydrogen, [H][H] 104.1
ΔH = 220.9 - 200.9 = 20.0 kcal/mol